# Calculated acidities of C#CCCC(N)(O)c1ccc([N+](=O)[O-])cc1 (gas phase, 298.15 K, ±3 kJ/mol)

| ion formed | atom | deprotonation enthalpy (kJ/mol) |
| --- | --- | --- |
| C#CCCC(N)([O-])c1ccc([N+](=O)[O-])cc1 | O | 1457 |
| [C-]#CCCC(N)(O)c1ccc([N+](=O)[O-])cc1 | C | 1505 |
| C#CCCC([NH-])(O)c1ccc([N+](=O)[O-])cc1 | N | 1516 |